## Calculated geometry (gas phase, Å, at the energy minimum)

14
C4H5F3O2
O 0.7403 -0.3405 1.0270
H 1.3468 -0.7980 -1.4029
F 0.6349 -1.9029 2.5064
H -1.6335 1.1179 0.7114
C 0.2044 0.3618 -0.0713
C 0.6485 0.0166 -1.2766
C 0.0886 -1.4578 1.3889
F 0.1756 -2.4242 0.4705
O 0.2246 0.6796 -2.3912
F -1.2128 -1.2524 1.6072
H 0.6818 0.3281 -3.1549
C -0.7119 1.4820 0.2601
H -0.2319 2.1560 0.9692
H -0.9553 2.0337 -0.6438

Structure: C/C(=C\O)OC(F)(F)F

25
C11H8F3N3
H 0.9138 3.3409 -0.9831
C -0.0399 0.3296 0.0830
N -2.2868 2.9665 0.3586
F -0.4563 -3.8145 2.7609
H 2.0461 0.2078 -0.3948
C -0.2036 1.6728 -0.6194
C -1.1206 -0.3084 0.6847
N -0.5476 3.6445 -3.4599
C -1.3823 2.3879 -0.0716
C 0.4603 -3.5468 1.8274
H -2.0880 0.1737 0.7203
F 1.6638 -3.6945 2.3904
H -1.7972 -2.0504 1.7398
C -0.9603 -1.5621 1.2635
C 1.3697 -1.5446 0.6433
F 0.3519 -4.4958 0.8867
H -1.3761 0.8365 -2.2479
C -0.5235 2.6390 -2.8904
C -0.4523 1.3983 -2.1207
N 1.0152 2.4560 -0.4991
C 0.2847 -2.1757 1.2424
H 2.3383 -2.0230 0.6388
H 0.3774 0.7980 -2.4903
H 1.2063 2.6589 0.4741
C 1.2072 -0.2948 0.0633

Structure: N#CC[C@@](N)(C#N)c1ccc(C(F)(F)F)cc1